# Reaction thermochemistry, calculated (isolated molecules, 298.15 K, from a machine-learned potential, ±0.02 eV)

reaction: ΔH (eV) | ΔG (eV) | log10 K
CBr + CCOC(C)=O -> CC(=O)OCCBr + C: -0.118 | -0.056 | 0.9